**Conformers, calculated (gas phase, atoms numbered as in the SMILES, hydrogens last, machine-learned potential, ±0.004 eV)**

C=C[C@@H]1CO1

conformer,shape,ΔE (eV)
1,C1-C2-C3-C4 -151°,0.000
2,C1-C2-C3-C4 70°,0.023

CCc1cccc(NCC=O)c1

conformer,shape,ΔE (eV)
1,C1-C2-C3-C4 -77°; C6-C7-N8-C9 -20°; C7-N8-C9-C10 -159°; N8-C9-C10-O11 7°,0.000
2,C1-C2-C3-C4 89°; C6-C7-N8-C9 163°; C7-N8-C9-C10 -161°; N8-C9-C10-O11 7°,0.001
3,C1-C2-C3-C4 95°; C6-C7-N8-C9 -160°; C7-N8-C9-C10 159°; N8-C9-C10-O11 -5°,0.001
4,C1-C2-C3-C4 -94°; C6-C7-N8-C9 -165°; C7-N8-C9-C10 -80°; N8-C9-C10-O11 153°,0.058
5,C1-C2-C3-C4 -89°; C6-C7-N8-C9 17°; C7-N8-C9-C10 -81°; N8-C9-C10-O11 156°,0.066